## Calculated conformers (gas phase, atoms numbered as in the SMILES, hydrogens last, from a machine-learned potential, ±0.4 kJ/mol)

### CCc1nnnc(OCCO/C=N\O)c1NC

conformer	shape	energy above the lowest (kJ/mol)
1	C1-C2-C3-N4 -102°; N6-C7-O8-C9 -14°; C7-O8-C9-C10 -72°; O8-C9-C10-O11 -57°; C9-C10-O11-C12 165°	0.0
2	C1-C2-C3-N4 96°; N6-C7-O8-C9 -13°; C7-O8-C9-C10 -74°; O8-C9-C10-O11 -52°; C9-C10-O11-C12 -75°	0.7
3	C1-C2-C3-N4 -100°; N6-C7-O8-C9 -8°; C7-O8-C9-C10 -175°; O8-C9-C10-O11 66°; C9-C10-O11-C12 -111°	1.0
4	C1-C2-C3-N4 -96°; N6-C7-O8-C9 12°; C7-O8-C9-C10 175°; O8-C9-C10-O11 -57°; C9-C10-O11-C12 -75°	2.2
5	C1-C2-C3-N4 81°; N6-C7-O8-C9 6°; C7-O8-C9-C10 180°; O8-C9-C10-O11 -62°; C9-C10-O11-C12 -78°	4.7

### CCc1nnncc1CC(=O)c1ccccc1[N+](=O)[O-]

conformer	shape	energy above the lowest (kJ/mol)
1	C1-C2-C3-N4 -87°; C7-C8-C9-C10 -108°; C8-C9-C10-O11 -162°; C9-C10-C12-C13 -117°; C16-C17-N18-O19 15°	0.0
2	C1-C2-C3-N4 -90°; C7-C8-C9-C10 -95°; C8-C9-C10-O11 -97°; C9-C10-C12-C13 -101°; C16-C17-N18-O19 5°	1.2
3	C1-C2-C3-N4 -72°; C7-C8-C9-C10 103°; C8-C9-C10-O11 5°; C9-C10-C12-C13 79°; C16-C17-N18-O19 -159°	2.6
4	C1-C2-C3-N4 -89°; C7-C8-C9-C10 -105°; C8-C9-C10-O11 -134°; C9-C10-C12-C13 -117°; C16-C17-N18-O19 -155°	2.7
5	C1-C2-C3-N4 -15°; C7-C8-C9-C10 91°; C8-C9-C10-O11 130°; C9-C10-C12-C13 -70°; C16-C17-N18-O19 157°	5.4

### CCc1nnoc1CO[C@H]1NC[C@H]2[C@H]1CCC[C@@H]2O

conformer	shape	energy above the lowest (kJ/mol)
1	C1-C2-C3-N4 80°; O6-C7-C8-O9 -106°; C7-C8-O9-C10 67°; C8-O9-C10-N11 59°; C17-C18-O19-H40 57°; C12 on C13 equatorial; C10 on C14 equatorial; O19 on C18 equatorial	0.0
2	C1-C2-C3-N4 65°; O6-C7-C8-O9 -142°; C7-C8-O9-C10 72°; C8-O9-C10-N11 61°; C17-C18-O19-H40 -58°; C12 on C13 equatorial; C10 on C14 equatorial; O19 on C18 equatorial	0.7
3	C1-C2-C3-N4 -73°; O6-C7-C8-O9 -127°; C7-C8-O9-C10 69°; C8-O9-C10-N11 60°; C17-C18-O19-H40 56°; C12 on C13 equatorial; C10 on C14 equatorial; O19 on C18 equatorial	2.4
4	C1-C2-C3-N4 -89°; O6-C7-C8-O9 154°; C7-C8-O9-C10 173°; C8-O9-C10-N11 149°; C17-C18-O19-H40 57°; C12 on C13 equatorial; C10 on C14 equatorial; O19 on C18 equatorial	10.3
5	C1-C2-C3-N4 69°; O6-C7-C8-O9 64°; C7-C8-O9-C10 94°; C8-O9-C10-N11 -41°; C17-C18-O19-H40 57°; C12 on C13 equatorial; C10 on C14 equatorial; O19 on C18 equatorial	16.8

### CCc1nnoc1CO[C@H]1NC[C@H]2[C@@H]1CCC[C@@H]2O

conformer	shape	energy above the lowest (kJ/mol)
1	C1-C2-C3-N4 -69°; O6-C7-C8-O9 151°; C7-C8-O9-C10 -75°; C8-O9-C10-N11 161°; C17-C18-O19-H40 -179°; C12 on C13 axial; C10 on C14 equatorial; O19 on C18 axial	0.0
2	C1-C2-C3-N4 -86°; O6-C7-C8-O9 158°; C7-C8-O9-C10 172°; C8-O9-C10-N11 68°; C17-C18-O19-H40 -64°; C12 on C13 axial; C10 on C14 equatorial; O19 on C18 axial	5.9
3	C1-C2-C3-N4 -67°; O6-C7-C8-O9 -120°; C7-C8-O9-C10 -174°; C8-O9-C10-N11 165°; C17-C18-O19-H40 -61°; C12 on C13 axial; C10 on C14 equatorial; O19 on C18 axial	10.1
4	C1-C2-C3-N4 -69°; O6-C7-C8-O9 -124°; C7-C8-O9-C10 71°; C8-O9-C10-N11 64°; C17-C18-O19-H40 55°	10.8
5	C1-C2-C3-N4 -59°; O6-C7-C8-O9 -94°; C7-C8-O9-C10 -171°; C8-O9-C10-N11 64°; C17-C18-O19-H40 58°	12.6

### CCc1nnoc1CO[C@H]1NC[C@@H]2[C@H]1CCC[C@H]2O

conformer	shape	energy above the lowest (kJ/mol)
1	C1-C2-C3-N4 -89°; O6-C7-C8-O9 177°; C7-C8-O9-C10 179°; C8-O9-C10-N11 63°; C17-C18-O19-H40 -56°; C12 on C13 axial; C10 on C14 equatorial; O19 on C18 axial	0.0
2	C1-C2-C3-N4 -89°; O6-C7-C8-O9 -168°; C7-C8-O9-C10 -174°; C8-O9-C10-N11 79°; C17-C18-O19-H40 -174°; C12 on C13 equatorial; C10 on C14 axial; O19 on C18 equatorial	0.8
3	C1-C2-C3-N4 86°; O6-C7-C8-O9 -108°; C7-C8-O9-C10 63°; C8-O9-C10-N11 59°; C17-C18-O19-H40 60°; C12 on C13 axial; C10 on C14 equatorial; O19 on C18 axial	2.0
4	C1-C2-C3-N4 122°; O6-C7-C8-O9 154°; C7-C8-O9-C10 -85°; C8-O9-C10-N11 75°; C17-C18-O19-H40 180°; C12 on C13 axial; C10 on C14 equatorial; O19 on C18 axial	5.5

### CCc1nnsc1NNCO

conformer	shape	energy above the lowest (kJ/mol)
1	C1-C2-C3-N4 -98°; S6-C7-N8-N9 -26°; C7-N8-N9-C10 -91°; N8-N9-C10-O11 -53°; N9-C10-O11-H21 -80°	0.0
2	C1-C2-C3-N4 96°; S6-C7-N8-N9 -20°; C7-N8-N9-C10 157°; N8-N9-C10-O11 62°; N9-C10-O11-H21 -161°	5.0
3	C1-C2-C3-N4 26°; S6-C7-N8-N9 127°; C7-N8-N9-C10 -84°; N8-N9-C10-O11 -56°; N9-C10-O11-H21 155°	12.1
4	C1-C2-C3-N4 -109°; S6-C7-N8-N9 -140°; C7-N8-N9-C10 -155°; N8-N9-C10-O11 -59°; N9-C10-O11-H21 93°	12.4
5	C1-C2-C3-N4 -96°; S6-C7-N8-N9 17°; C7-N8-N9-C10 -146°; N8-N9-C10-O11 179°; N9-C10-O11-H21 -60°	14.9